Deprotonation enthalpies (calculated, gas phase, 298.15 K, ±0.02 eV):

COC(=O)CNCC(N)=O:

ion formed	atom	deprotonation enthalpy (eV)
COC(=O)CNCC([NH-])=O	N	15.437
COC(=O)[CH-]NCC(N)=O	C	15.714
COC(=O)C[N-]CC(N)=O	N	16.090
COC(=O)CN[CH-]C(N)=O	C	16.124

COC(=O)CNCC1CC1:

ion formed	atom	deprotonation enthalpy (eV)
COC(=O)[CH-]NCC1CC1	C	16.092
COC(=O)C[N-]CC1CC1	N	16.647